Bond strengths (calculated, isolated molecules, 298.15 K, some bonds left out, ±3 kJ/mol)

CC(=O)Nc1cccc(NC(=O)CC(F)(F)F)c1:

{"bond": "C-N", "radicals_formed": "C[C]=O + [NH]c1cccc(NC(=O)CC(F)(F)F)c1", "bond_dissociation_enthalpy_kj_per_mol": 351}
{"bond": "C-N", "radicals_formed": "CC(=O)Nc1cccc([NH])c1 + O=[C]CC(F)(F)F", "bond_dissociation_enthalpy_kj_per_mol": 357}
{"bond": "C-C", "radicals_formed": "CC(=O)Nc1cccc(N[C]=O)c1 + [CH2]C(F)(F)F", "bond_dissociation_enthalpy_kj_per_mol": 365}
{"bond": "C-C", "radicals_formed": "[CH3] + O=[C]Nc1cccc(NC(=O)CC(F)(F)F)c1", "bond_dissociation_enthalpy_kj_per_mol": 368}
{"bond": "C-C", "radicals_formed": "[CH2]C(=O)Nc1cccc(NC(C)=O)c1 + F[C](F)F", "bond_dissociation_enthalpy_kj_per_mol": 393}
{"bond": "N-H", "radicals_formed": "CC(=O)[N]c1cccc(NC(=O)CC(F)(F)F)c1 + [H]", "bond_dissociation_enthalpy_kj_per_mol": 407}
{"bond": "C-H", "radicals_formed": "[CH2]C(=O)Nc1cccc(NC(=O)CC(F)(F)F)c1 + [H]", "bond_dissociation_enthalpy_kj_per_mol": 410}
{"bond": "N-H", "radicals_formed": "CC(=O)Nc1cccc([N]C(=O)CC(F)(F)F)c1 + [H]", "bond_dissociation_enthalpy_kj_per_mol": 414}
{"bond": "C-H", "radicals_formed": "CC(=O)Nc1cccc(NC(=O)[CH]C(F)(F)F)c1 + [H]", "bond_dissociation_enthalpy_kj_per_mol": 417}
{"bond": "C-N", "radicals_formed": "CC([NH])=O + O=C(CC(F)(F)F)Nc1c[c]ccc1", "bond_dissociation_enthalpy_kj_per_mol": 463}
{"bond": "C-N", "radicals_formed": "CC(=O)Nc1c[c]ccc1 + [NH]C(=O)CC(F)(F)F", "bond_dissociation_enthalpy_kj_per_mol": 470}
{"bond": "C-H", "radicals_formed": "CC(=O)Nc1c[c]cc(NC(=O)CC(F)(F)F)c1 + [H]", "bond_dissociation_enthalpy_kj_per_mol": 473}
{"bond": "C-H", "radicals_formed": "CC(=O)Nc1[c]c(NC(=O)CC(F)(F)F)ccc1 + [H]", "bond_dissociation_enthalpy_kj_per_mol": 474}
{"bond": "C-H", "radicals_formed": "CC(=O)Nc1[c]ccc(NC(=O)CC(F)(F)F)c1 + [H]", "bond_dissociation_enthalpy_kj_per_mol": 476}
{"bond": "C-H", "radicals_formed": "CC(=O)Nc1cc[c]c(NC(=O)CC(F)(F)F)c1 + [H]", "bond_dissociation_enthalpy_kj_per_mol": 477}
{"bond": "C-F", "radicals_formed": "CC(=O)Nc1cccc(NC(=O)C[C](F)F)c1 + [F]", "bond_dissociation_enthalpy_kj_per_mol": 530}

CC(=O)Nc1cccc(NC(=O)CC=O)c1:

{"bond": "C-C", "radicals_formed": "[CH2]C(=O)Nc1cccc(NC(C)=O)c1 + [CH]=O", "bond_dissociation_enthalpy_kj_per_mol": 335}
{"bond": "C-C", "radicals_formed": "CC(=O)Nc1cccc(N[C]=O)c1 + [CH2]C=O", "bond_dissociation_enthalpy_kj_per_mol": 338}
{"bond": "C-N", "radicals_formed": "C[C]=O + [NH]c1cccc(NC(=O)CC=O)c1", "bond_dissociation_enthalpy_kj_per_mol": 350}
{"bond": "C-N", "radicals_formed": "CC(=O)Nc1cccc([NH])c1 + O=[C]CC=O", "bond_dissociation_enthalpy_kj_per_mol": 364}
{"bond": "C-C", "radicals_formed": "[CH3] + O=[C]Nc1cccc(NC(=O)CC=O)c1", "bond_dissociation_enthalpy_kj_per_mol": 367}
{"bond": "N-H", "radicals_formed": "CC(=O)[N]c1cccc(NC(=O)CC=O)c1 + [H]", "bond_dissociation_enthalpy_kj_per_mol": 407}
{"bond": "C-H", "radicals_formed": "[CH2]C(=O)Nc1cccc(NC(=O)CC=O)c1 + [H]", "bond_dissociation_enthalpy_kj_per_mol": 409}
{"bond": "N-H", "radicals_formed": "CC(=O)Nc1cccc([N]C(=O)CC=O)c1 + [H]", "bond_dissociation_enthalpy_kj_per_mol": 414}
{"bond": "C-N", "radicals_formed": "CC([NH])=O + O=CCC(=O)Nc1c[c]ccc1", "bond_dissociation_enthalpy_kj_per_mol": 462}
{"bond": "C-H", "radicals_formed": "CC(=O)Nc1c[c]cc(NC(=O)CC=O)c1 + [H]", "bond_dissociation_enthalpy_kj_per_mol": 472}
{"bond": "C-H", "radicals_formed": "CC(=O)Nc1[c]c(NC(=O)CC=O)ccc1 + [H]", "bond_dissociation_enthalpy_kj_per_mol": 474}
{"bond": "C-N", "radicals_formed": "CC(=O)Nc1c[c]ccc1 + [NH]C(=O)CC=O", "bond_dissociation_enthalpy_kj_per_mol": 475}
{"bond": "C-H", "radicals_formed": "CC(=O)Nc1[c]ccc(NC(=O)CC=O)c1 + [H]", "bond_dissociation_enthalpy_kj_per_mol": 478}
{"bond": "C-H", "radicals_formed": "CC(=O)Nc1cc[c]c(NC(=O)CC=O)c1 + [H]", "bond_dissociation_enthalpy_kj_per_mol": 478}

CC(=O)Nc1cccc(NC(=O)CCO)c1:

{"bond": "C-N", "radicals_formed": "C[C]=O + [NH]c1cccc(NC(=O)CCO)c1", "bond_dissociation_enthalpy_kj_per_mol": 352}
{"bond": "C-C", "radicals_formed": "[CH2]C(=O)Nc1cccc(NC(C)=O)c1 + [CH2]O", "bond_dissociation_enthalpy_kj_per_mol": 358}
{"bond": "C-N", "radicals_formed": "CC(=O)Nc1cccc([NH])c1 + O=[C]CCO", "bond_dissociation_enthalpy_kj_per_mol": 359}
{"bond": "C-C", "radicals_formed": "[CH3] + O=[C]Nc1cccc(NC(=O)CCO)c1", "bond_dissociation_enthalpy_kj_per_mol": 369}
{"bond": "C-C", "radicals_formed": "CC(=O)Nc1cccc(N[C]=O)c1 + [CH2]CO", "bond_dissociation_enthalpy_kj_per_mol": 378}
{"bond": "C-H", "radicals_formed": "CC(=O)Nc1cccc(NC(=O)C[CH]O)c1 + [H]", "bond_dissociation_enthalpy_kj_per_mol": 394}
{"bond": "C-H", "radicals_formed": "CC(=O)Nc1cccc(NC(=O)[CH]CO)c1 + [H]", "bond_dissociation_enthalpy_kj_per_mol": 400}
{"bond": "C-O", "radicals_formed": "[CH2]CC(=O)Nc1cccc(NC(C)=O)c1 + [OH]", "bond_dissociation_enthalpy_kj_per_mol": 406}
{"bond": "N-H", "radicals_formed": "CC(=O)[N]c1cccc(NC(=O)CCO)c1 + [H]", "bond_dissociation_enthalpy_kj_per_mol": 407}
{"bond": "N-H", "radicals_formed": "CC(=O)Nc1cccc([N]C(=O)CCO)c1 + [H]", "bond_dissociation_enthalpy_kj_per_mol": 408}
{"bond": "C-H", "radicals_formed": "[CH2]C(=O)Nc1cccc(NC(=O)CCO)c1 + [H]", "bond_dissociation_enthalpy_kj_per_mol": 410}
{"bond": "O-H", "radicals_formed": "CC(=O)Nc1cccc(NC(=O)CC[O])c1 + [H]", "bond_dissociation_enthalpy_kj_per_mol": 447}
{"bond": "C-N", "radicals_formed": "CC([NH])=O + O=C(CCO)Nc1c[c]ccc1", "bond_dissociation_enthalpy_kj_per_mol": 464}
{"bond": "C-N", "radicals_formed": "CC(=O)Nc1c[c]ccc1 + [NH]C(=O)CCO", "bond_dissociation_enthalpy_kj_per_mol": 469}
{"bond": "C-H", "radicals_formed": "CC(=O)Nc1c[c]cc(NC(=O)CCO)c1 + [H]", "bond_dissociation_enthalpy_kj_per_mol": 472}
{"bond": "C-H", "radicals_formed": "CC(=O)Nc1[c]c(NC(=O)CCO)ccc1 + [H]", "bond_dissociation_enthalpy_kj_per_mol": 474}
{"bond": "C-H", "radicals_formed": "CC(=O)Nc1[c]ccc(NC(=O)CCO)c1 + [H]", "bond_dissociation_enthalpy_kj_per_mol": 476}
{"bond": "C-H", "radicals_formed": "CC(=O)Nc1cc[c]c(NC(=O)CCO)c1 + [H]", "bond_dissociation_enthalpy_kj_per_mol": 477}

CC(=O)Nc1cccc(NC(=O)CN(C)C)c1:

{"bond": "C-N", "radicals_formed": "C[N]CC(=O)Nc1cccc(NC(C)=O)c1 + [CH3]", "bond_dissociation_enthalpy_kj_per_mol": 328}
{"bond": "C-N", "radicals_formed": "[CH2]C(=O)Nc1cccc(NC(C)=O)c1 + C[N]C", "bond_dissociation_enthalpy_kj_per_mol": 329}
{"bond": "C-C", "radicals_formed": "CC(=O)Nc1cccc(N[C]=O)c1 + [CH2]N(C)C", "bond_dissociation_enthalpy_kj_per_mol": 344}
{"bond": "C-N", "radicals_formed": "C[C]=O + CN(C)CC(=O)Nc1cccc([NH])c1", "bond_dissociation_enthalpy_kj_per_mol": 351}
{"bond": "C-H", "radicals_formed": "CC(=O)Nc1cccc(NC(=O)[CH]N(C)C)c1 + [H]", "bond_dissociation_enthalpy_kj_per_mol": 362}
{"bond": "C-N", "radicals_formed": "CC(=O)Nc1cccc([NH])c1 + CN(C)C[C]=O", "bond_dissociation_enthalpy_kj_per_mol": 363}
{"bond": "C-C", "radicals_formed": "[CH3] + CN(C)CC(=O)Nc1cccc(N[C]=O)c1", "bond_dissociation_enthalpy_kj_per_mol": 367}
{"bond": "C-H", "radicals_formed": "[CH2]N(C)CC(=O)Nc1cccc(NC(C)=O)c1 + [H]", "bond_dissociation_enthalpy_kj_per_mol": 393}
{"bond": "N-H", "radicals_formed": "CC(=O)[N]c1cccc(NC(=O)CN(C)C)c1 + [H]", "bond_dissociation_enthalpy_kj_per_mol": 405}
{"bond": "C-H", "radicals_formed": "[CH2]C(=O)Nc1cccc(NC(=O)CN(C)C)c1 + [H]", "bond_dissociation_enthalpy_kj_per_mol": 409}
{"bond": "N-H", "radicals_formed": "CC(=O)Nc1cccc([N]C(=O)CN(C)C)c1 + [H]", "bond_dissociation_enthalpy_kj_per_mol": 426}
{"bond": "C-N", "radicals_formed": "CC([NH])=O + CN(C)CC(=O)Nc1c[c]ccc1", "bond_dissociation_enthalpy_kj_per_mol": 463}
{"bond": "C-H", "radicals_formed": "CC(=O)Nc1c[c]cc(NC(=O)CN(C)C)c1 + [H]", "bond_dissociation_enthalpy_kj_per_mol": 472}
{"bond": "C-H", "radicals_formed": "CC(=O)Nc1[c]c(NC(=O)CN(C)C)ccc1 + [H]", "bond_dissociation_enthalpy_kj_per_mol": 475}
{"bond": "C-H", "radicals_formed": "CC(=O)Nc1[c]ccc(NC(=O)CN(C)C)c1 + [H]", "bond_dissociation_enthalpy_kj_per_mol": 477}
{"bond": "C-H", "radicals_formed": "CC(=O)Nc1cc[c]c(NC(=O)CN(C)C)c1 + [H]", "bond_dissociation_enthalpy_kj_per_mol": 477}
{"bond": "C-N", "radicals_formed": "CC(=O)Nc1c[c]ccc1 + CN(C)CC([NH])=O", "bond_dissociation_enthalpy_kj_per_mol": 484}

CC(=O)Nc1cccc(NC(=O)CO)c1:

{"bond": "C-H", "radicals_formed": "CC(=O)Nc1cccc(NC(=O)[CH]O)c1 + [H]", "bond_dissociation_enthalpy_kj_per_mol": 352}
{"bond": "C-N", "radicals_formed": "C[C]=O + [NH]c1cccc(NC(=O)CO)c1", "bond_dissociation_enthalpy_kj_per_mol": 353}
{"bond": "C-C", "radicals_formed": "CC(=O)Nc1cccc(N[C]=O)c1 + [CH2]O", "bond_dissociation_enthalpy_kj_per_mol": 358}
{"bond": "C-N", "radicals_formed": "CC(=O)Nc1cccc([NH])c1 + O=[C]CO", "bond_dissociation_enthalpy_kj_per_mol": 362}
{"bond": "C-C", "radicals_formed": "[CH3] + O=[C]Nc1cccc(NC(=O)CO)c1", "bond_dissociation_enthalpy_kj_per_mol": 369}
{"bond": "C-O", "radicals_formed": "[CH2]C(=O)Nc1cccc(NC(C)=O)c1 + [OH]", "bond_dissociation_enthalpy_kj_per_mol": 382}
{"bond": "N-H", "radicals_formed": "CC(=O)Nc1cccc([N]C(=O)CO)c1 + [H]", "bond_dissociation_enthalpy_kj_per_mol": 406}
{"bond": "N-H", "radicals_formed": "CC(=O)[N]c1cccc(NC(=O)CO)c1 + [H]", "bond_dissociation_enthalpy_kj_per_mol": 407}
{"bond": "C-H", "radicals_formed": "[CH2]C(=O)Nc1cccc(NC(=O)CO)c1 + [H]", "bond_dissociation_enthalpy_kj_per_mol": 411}
{"bond": "O-H", "radicals_formed": "CC(=O)Nc1cccc(NC(=O)C[O])c1 + [H]", "bond_dissociation_enthalpy_kj_per_mol": 440}
{"bond": "C-N", "radicals_formed": "CC([NH])=O + O=C(CO)Nc1c[c]ccc1", "bond_dissociation_enthalpy_kj_per_mol": 463}
{"bond": "C-N", "radicals_formed": "CC(=O)Nc1c[c]ccc1 + [NH]C(=O)CO", "bond_dissociation_enthalpy_kj_per_mol": 468}
{"bond": "C-H", "radicals_formed": "CC(=O)Nc1c[c]cc(NC(=O)CO)c1 + [H]", "bond_dissociation_enthalpy_kj_per_mol": 473}
{"bond": "C-H", "radicals_formed": "CC(=O)Nc1[c]c(NC(=O)CO)ccc1 + [H]", "bond_dissociation_enthalpy_kj_per_mol": 474}
{"bond": "C-H", "radicals_formed": "CC(=O)Nc1[c]ccc(NC(=O)CO)c1 + [H]", "bond_dissociation_enthalpy_kj_per_mol": 476}
{"bond": "C-H", "radicals_formed": "CC(=O)Nc1cc[c]c(NC(=O)CO)c1 + [H]", "bond_dissociation_enthalpy_kj_per_mol": 478}

CC(=O)Nc1cccc(NC(=O)CS(C)(=O)=O)c1:

{"bond": "C-S", "radicals_formed": "[CH2]C(=O)Nc1cccc(NC(C)=O)c1 + C[S](=O)=O", "bond_dissociation_enthalpy_kj_per_mol": 287}
{"bond": "C-S", "radicals_formed": "CC(=O)Nc1cccc(NC(=O)C[S](=O)=O)c1 + [CH3]", "bond_dissociation_enthalpy_kj_per_mol": 312}
{"bond": "C-N", "radicals_formed": "C[C]=O + CS(=O)(=O)CC(=O)Nc1cccc([NH])c1", "bond_dissociation_enthalpy_kj_per_mol": 351}
{"bond": "C-C", "radicals_formed": "[CH3] + CS(=O)(=O)CC(=O)Nc1cccc(N[C]=O)c1", "bond_dissociation_enthalpy_kj_per_mol": 368}
{"bond": "C-N", "radicals_formed": "CC(=O)Nc1cccc([NH])c1 + CS(=O)(=O)C[C]=O", "bond_dissociation_enthalpy_kj_per_mol": 374}
{"bond": "C-C", "radicals_formed": "CC(=O)Nc1cccc(N[C]=O)c1 + [CH2]S(C)(=O)=O", "bond_dissociation_enthalpy_kj_per_mol": 381}
{"bond": "N-H", "radicals_formed": "CC(=O)[N]c1cccc(NC(=O)CS(C)(=O)=O)c1 + [H]", "bond_dissociation_enthalpy_kj_per_mol": 408}
{"bond": "C-H", "radicals_formed": "[CH2]C(=O)Nc1cccc(NC(=O)CS(C)(=O)=O)c1 + [H]", "bond_dissociation_enthalpy_kj_per_mol": 412}
{"bond": "C-H", "radicals_formed": "CC(=O)Nc1cccc(NC(=O)[CH]S(C)(=O)=O)c1 + [H]", "bond_dissociation_enthalpy_kj_per_mol": 415}
{"bond": "N-H", "radicals_formed": "CC(=O)Nc1cccc([N]C(=O)CS(C)(=O)=O)c1 + [H]", "bond_dissociation_enthalpy_kj_per_mol": 421}
{"bond": "C-N", "radicals_formed": "CC([NH])=O + CS(=O)(=O)CC(=O)Nc1c[c]ccc1", "bond_dissociation_enthalpy_kj_per_mol": 462}
{"bond": "C-H", "radicals_formed": "CC(=O)Nc1c[c]cc(NC(=O)CS(C)(=O)=O)c1 + [H]", "bond_dissociation_enthalpy_kj_per_mol": 473}
{"bond": "C-H", "radicals_formed": "CC(=O)Nc1[c]c(NC(=O)CS(C)(=O)=O)ccc1 + [H]", "bond_dissociation_enthalpy_kj_per_mol": 475}
{"bond": "C-N", "radicals_formed": "CC(=O)Nc1c[c]ccc1 + CS(=O)(=O)CC([NH])=O", "bond_dissociation_enthalpy_kj_per_mol": 477}
{"bond": "C-H", "radicals_formed": "CC(=O)Nc1[c]ccc(NC(=O)CS(C)(=O)=O)c1 + [H]", "bond_dissociation_enthalpy_kj_per_mol": 477}
{"bond": "C-H", "radicals_formed": "CC(=O)Nc1cc[c]c(NC(=O)CS(C)(=O)=O)c1 + [H]", "bond_dissociation_enthalpy_kj_per_mol": 479}

CC(=O)Nc1cccc(NC(=O)CS)c1:

{"bond": "C-S", "radicals_formed": "[CH2]C(=O)Nc1cccc(NC(C)=O)c1 + [SH]", "bond_dissociation_enthalpy_kj_per_mol": 298}
{"bond": "C-C", "radicals_formed": "CC(=O)Nc1cccc(N[C]=O)c1 + [CH2]S", "bond_dissociation_enthalpy_kj_per_mol": 342}
{"bond": "C-N", "radicals_formed": "C[C]=O + [NH]c1cccc(NC(=O)CS)c1", "bond_dissociation_enthalpy_kj_per_mol": 351}
{"bond": "C-N", "radicals_formed": "CC(=O)Nc1cccc([NH])c1 + O=[C]CS", "bond_dissociation_enthalpy_kj_per_mol": 359}
{"bond": "S-H", "radicals_formed": "CC(=O)Nc1cccc(NC(=O)C[S])c1 + [H]", "bond_dissociation_enthalpy_kj_per_mol": 364}
{"bond": "C-C", "radicals_formed": "[CH3] + O=[C]Nc1cccc(NC(=O)CS)c1", "bond_dissociation_enthalpy_kj_per_mol": 368}
{"bond": "C-H", "radicals_formed": "CC(=O)Nc1cccc(NC(=O)[CH]S)c1 + [H]", "bond_dissociation_enthalpy_kj_per_mol": 370}
{"bond": "N-H", "radicals_formed": "CC(=O)[N]c1cccc(NC(=O)CS)c1 + [H]", "bond_dissociation_enthalpy_kj_per_mol": 406}
{"bond": "N-H", "radicals_formed": "CC(=O)Nc1cccc([N]C(=O)CS)c1 + [H]", "bond_dissociation_enthalpy_kj_per_mol": 410}
{"bond": "C-H", "radicals_formed": "[CH2]C(=O)Nc1cccc(NC(=O)CS)c1 + [H]", "bond_dissociation_enthalpy_kj_per_mol": 410}
{"bond": "C-N", "radicals_formed": "CC([NH])=O + O=C(CS)Nc1c[c]ccc1", "bond_dissociation_enthalpy_kj_per_mol": 463}
{"bond": "C-H", "radicals_formed": "CC(=O)Nc1c[c]cc(NC(=O)CS)c1 + [H]", "bond_dissociation_enthalpy_kj_per_mol": 472}
{"bond": "C-N", "radicals_formed": "CC(=O)Nc1c[c]ccc1 + [NH]C(=O)CS", "bond_dissociation_enthalpy_kj_per_mol": 473}
{"bond": "C-H", "radicals_formed": "CC(=O)Nc1[c]c(NC(=O)CS)ccc1 + [H]", "bond_dissociation_enthalpy_kj_per_mol": 475}
{"bond": "C-H", "radicals_formed": "CC(=O)Nc1[c]ccc(NC(=O)CS)c1 + [H]", "bond_dissociation_enthalpy_kj_per_mol": 476}
{"bond": "C-H", "radicals_formed": "CC(=O)Nc1cc[c]c(NC(=O)CS)c1 + [H]", "bond_dissociation_enthalpy_kj_per_mol": 477}

CC(=O)OCC(=O)Nc1cccc(C(=O)O)c1:

{"bond": "C-O", "radicals_formed": "CC([O])=O + [CH2]C(=O)Nc1cccc(C(=O)O)c1", "bond_dissociation_enthalpy_kj_per_mol": 352}
{"bond": "C-N", "radicals_formed": "CC(=O)OC[C]=O + [NH]c1cccc(C(=O)O)c1", "bond_dissociation_enthalpy_kj_per_mol": 360}
{"bond": "C-C", "radicals_formed": "[CH2]OC(C)=O + O=[C]Nc1cccc(C(=O)O)c1", "bond_dissociation_enthalpy_kj_per_mol": 362}
{"bond": "C-H", "radicals_formed": "CC(=O)O[CH]C(=O)Nc1cccc(C(=O)O)c1 + [H]", "bond_dissociation_enthalpy_kj_per_mol": 388}
{"bond": "C-C", "radicals_formed": "[CH3] + O=[C]OCC(=O)Nc1cccc(C(=O)O)c1", "bond_dissociation_enthalpy_kj_per_mol": 401}
{"bond": "C-O", "radicals_formed": "C[C]=O + [O]CC(=O)Nc1cccc(C(=O)O)c1", "bond_dissociation_enthalpy_kj_per_mol": 410}
{"bond": "N-H", "radicals_formed": "CC(=O)OCC(=O)[N]c1cccc(C(=O)O)c1 + [H]", "bond_dissociation_enthalpy_kj_per_mol": 411}
{"bond": "C-H", "radicals_formed": "[CH2]C(=O)OCC(=O)Nc1cccc(C(=O)O)c1 + [H]", "bond_dissociation_enthalpy_kj_per_mol": 414}
{"bond": "C-C", "radicals_formed": "CC(=O)OCC(=O)Nc1c[c]ccc1 + O=[C]O", "bond_dissociation_enthalpy_kj_per_mol": 448}
{"bond": "O-H", "radicals_formed": "CC(=O)OCC(=O)Nc1cccc(C([O])=O)c1 + [H]", "bond_dissociation_enthalpy_kj_per_mol": 459}
{"bond": "C-O", "radicals_formed": "CC(=O)OCC(=O)Nc1cccc([C]=O)c1 + [OH]", "bond_dissociation_enthalpy_kj_per_mol": 460}
{"bond": "C-N", "radicals_formed": "CC(=O)OCC([NH])=O + O=C(O)c1c[c]ccc1", "bond_dissociation_enthalpy_kj_per_mol": 469}
{"bond": "C-H", "radicals_formed": "CC(=O)OCC(=O)Nc1c[c]cc(C(=O)O)c1 + [H]", "bond_dissociation_enthalpy_kj_per_mol": 474}
{"bond": "C-H", "radicals_formed": "CC(=O)OCC(=O)Nc1[c]ccc(C(=O)O)c1 + [H]", "bond_dissociation_enthalpy_kj_per_mol": 476}
{"bond": "C-H", "radicals_formed": "CC(=O)OCC(=O)Nc1[c]c(C(=O)O)ccc1 + [H]", "bond_dissociation_enthalpy_kj_per_mol": 480}
{"bond": "C-H", "radicals_formed": "CC(=O)OCC(=O)Nc1cc[c]c(C(=O)O)c1 + [H]", "bond_dissociation_enthalpy_kj_per_mol": 480}